Geometry (calculated, isolated molecules, Å, at the energy minimum)

COC(=O)CS[C@H]1CN[C@H]2[C@H](CC[C@H]2/C=N/O)C1, C12H20N2O3S

38
COC(=O)CS[C@H]1CN[C@H]2[C@H](CC[C@H]2/C=N/O)C1
C 4.1504 -0.0292 3.8862
O 3.8876 1.0989 3.0443
C 2.6040 1.2355 2.6888
O 1.7195 0.5098 3.0721
C 2.4112 2.3702 1.7241
S 2.5935 1.7747 0.0219
C 1.0970 0.7670 -0.1526
C -0.1483 1.6151 -0.3588
N -1.2973 0.7265 -0.4872
C -1.2352 -0.0739 -1.7052
C 0.0314 -0.9320 -1.6805
C -0.3007 -2.0645 -0.6922
C -1.8386 -2.1869 -0.6936
C -2.3395 -1.1385 -1.7074
C -3.6998 -0.6236 -1.3919
N -4.6111 -0.6523 -2.2817
O -5.8090 -0.1179 -1.7776
C 1.2978 -0.1428 -1.3600
H 3.8427 -0.9463 3.3909
H 3.6113 0.0667 4.8248
H 5.2206 -0.0240 4.0547
H 1.4266 2.8056 1.8713
H 3.1790 3.1271 1.8600
H 0.9796 0.1785 0.7572
H -0.3144 2.2690 0.4970
H 0.0030 2.2483 -1.2464
H -2.1478 1.2740 -0.4792
H -1.2765 0.5495 -2.6100
H 0.1416 -1.3642 -2.6786
H 0.0567 -1.8189 0.3065
H 0.1870 -2.9910 -0.9922
H -2.1836 -3.1828 -0.9659
H -2.2357 -1.9608 0.2950
H -2.3730 -1.5698 -2.7095
H -3.9190 -0.2366 -0.3979
H -6.4080 -0.2178 -2.5203
H 1.5626 0.4785 -2.2216
H 2.1344 -0.8213 -1.1847

Rotational constants (GHz): 0.814, 0.153, 0.151

COC(=O)CS[C@H]1CN[C@H]2[C@@H](CC[C@@H]2/C=N\O)C1, C12H20N2O3S

38
COC(=O)CS[C@H]1CN[C@H]2[C@@H](CC[C@@H]2/C=N\O)C1
C 2.9331 2.9097 -3.9349
O 1.8735 3.4868 -3.1631
C 0.8956 2.6321 -2.8403
O 0.8640 1.4802 -3.1987
C -0.1323 3.2674 -1.9484
S 0.3159 3.0583 -0.2066
C 0.3164 1.2490 -0.0432
C 0.7292 0.9593 1.4024
N 0.7859 -0.4829 1.6156
C -0.5282 -1.0533 1.4107
C -0.9446 -0.8732 -0.0392
C -2.1985 -1.7299 -0.1185
C -1.8161 -2.9862 0.6954
C -0.6492 -2.5658 1.6329
C -0.8956 -2.9222 3.0647
N -0.0328 -3.0841 3.9910
O 1.2767 -2.8812 3.5094
C -1.0282 0.6037 -0.3816
H 3.6410 3.7125 -4.1027
H 2.5493 2.5293 -4.8776
H 3.3969 2.0956 -3.3841
H -0.1693 4.3417 -2.1087
H -1.1046 2.8270 -2.1494
H 1.0833 0.8440 -0.7047
H 0.0089 1.4523 2.0748
H 1.7137 1.3851 1.5944
H 1.1388 -0.7020 2.5381
H -1.2900 -0.5473 2.0349
H -0.1597 -1.3329 -0.6500
H -3.0312 -1.2051 0.3558
H -2.4957 -1.9665 -1.1386
H -2.6639 -3.3726 1.2610
H -1.4870 -3.7858 0.0342
H 0.2904 -3.0179 1.3142
H -1.9157 -3.0535 3.4096
H 1.8069 -3.0965 4.2797
H -1.2600 0.7445 -1.4377
H -1.8169 1.0804 0.2095

Rotational constants (GHz): 0.793, 0.165, 0.157

CO/C(Cc1ccc(OC)cc1)=N/CC(F)F, C12H15F2NO2

32
CO/C(Cc1ccc(OC)cc1)=N/CC(F)F
C -2.5574 1.4994 3.0660
O -1.8582 0.3033 2.7230
C -1.7606 0.0456 1.4044
C -0.9899 -1.2252 1.1558
C 0.3703 -0.9419 0.5632
C 0.7781 -1.5253 -0.6262
C 2.0322 -1.2578 -1.1800
C 2.8927 -0.3828 -0.5277
O 4.1310 -0.0439 -0.9723
C 4.5608 -0.6376 -2.1816
C 2.4952 0.2134 0.6723
C 1.2514 -0.0652 1.2062
N -2.2533 0.8447 0.5530
C -2.0996 0.5378 -0.8499
C -3.1542 1.2823 -1.6238
F -2.9358 1.1140 -2.9570
F -4.3839 0.7720 -1.3572
H -2.5324 1.5464 4.1492
H -3.5816 1.4571 2.7030
H -2.0667 2.3659 2.6287
H -1.5582 -1.8647 0.4801
H -0.8945 -1.7487 2.1059
H 0.1121 -2.2025 -1.1462
H 2.3112 -1.7296 -2.1092
H 3.9068 -0.3630 -3.0109
H 4.6000 -1.7248 -2.0953
H 5.5582 -0.2529 -2.3655
H 3.1789 0.8894 1.1653
H 0.9538 0.4033 2.1359
H -1.1235 0.8677 -1.2130
H -2.2067 -0.5243 -1.0901
H -3.1763 2.3480 -1.4057

Rotational constants (GHz): 0.613, 0.246, 0.193

C[Si](C)(C)[C@H]1CCC[C@H]1C#N, C9H17NSi

28
C[Si](C)(C)[C@H]1CCC[C@H]1C#N
C 0.4580 -2.4032 0.2868
Si -0.8212 -1.1448 -0.2220
C -1.1852 -1.2892 -2.0492
C -2.3859 -1.4068 0.7667
C -0.2365 0.6200 0.1254
C 0.4647 0.8517 1.4773
C 1.2739 2.1638 1.3229
C 1.1380 2.5745 -0.1530
C 0.7285 1.2827 -0.8797
C 1.9065 0.4456 -1.1339
N 2.8389 -0.2165 -1.3115
H 0.6283 -2.3843 1.3642
H 0.1136 -3.4058 0.0265
H 1.4126 -2.2350 -0.2107
H -1.5936 -2.2720 -2.2893
H -1.9128 -0.5414 -2.3696
H -0.2789 -1.1562 -2.6426
H -2.7822 -2.4120 0.6156
H -3.1611 -0.6966 0.4751
H -2.2019 -1.2813 1.8349
H -1.1368 1.2469 0.0985
H 1.1427 0.0257 1.6947
H -0.2535 0.9011 2.2942
H 0.9032 2.9488 1.9789
H 2.3188 1.9973 1.5782
H 0.3251 3.2893 -0.2788
H 2.0443 3.0188 -0.5596
H 0.2523 1.4786 -1.8401

Rotational constants (GHz): 1.330, 0.740, 0.627

C[Si](C)(C)[C@H]1CCC[C@@H]1C#N, C9H17NSi

28
C[Si](C)(C)[C@H]1CCC[C@@H]1C#N
C 1.0831 0.9727 -2.4548
Si 1.1686 0.4296 -0.6704
C 2.1158 1.6721 0.3498
C 1.9957 -1.2451 -0.5613
C -0.5834 0.2932 0.0037
C -1.5092 -0.6949 -0.7247
C -2.6136 -0.9664 0.2924
C -1.8365 -1.1574 1.5916
C -0.6570 -0.1497 1.5005
C -0.8466 1.0046 2.3767
N -1.0084 1.9301 3.0525
H 0.5874 1.9400 -2.5495
H 0.5312 0.2529 -3.0610
H 2.0825 1.0687 -2.8817
H 1.6354 2.6509 0.3245
H 3.1337 1.7882 -0.0258
H 2.1805 1.3672 1.3955
H 2.0485 -1.6092 0.4660
H 3.0183 -1.1878 -0.9375
H 1.4691 -1.9932 -1.1554
H -1.0432 1.2840 -0.0663
H -1.8761 -0.2886 -1.6662
H -0.9848 -1.6284 -0.9485
H -3.2322 -1.8282 0.0469
H -3.2636 -0.0926 0.3682
H -2.4350 -1.0084 2.4873
H -1.4258 -2.1666 1.6270
H 0.2653 -0.6375 1.8204

Rotational constants (GHz): 1.224, 0.736, 0.572

Cc1cncc(/C(C=O)=N\O)c1S(=O)(=O)[C@H]1COCS1, C11H12N2O5S2

32
Cc1cncc(/C(C=O)=N\O)c1S(=O)(=O)[C@H]1COCS1
C -1.1795 1.0152 2.5042
C -1.6531 0.5685 1.1496
C -3.0120 0.2703 1.0044
N -3.6129 -0.0628 -0.1339
C -2.8607 -0.0822 -1.2284
C -1.4906 0.1802 -1.2361
C -0.8431 0.1732 -2.5719
C 0.0248 -0.9282 -3.0403
O 0.2947 -1.8960 -2.3657
N -1.0566 1.0499 -3.4865
O -1.8684 2.0761 -3.0583
C -0.8734 0.4749 -0.0131
S 0.8898 0.7582 0.0255
O 1.1975 1.6342 1.1110
O 1.3001 1.1017 -1.3093
C 1.5918 -0.8809 0.3152
C 3.1191 -0.7601 0.3861
O 3.4567 -0.4734 1.7235
C 2.8059 -1.3795 2.5579
S 1.1163 -1.6556 1.8616
H -0.9178 2.0708 2.4846
H -1.9810 0.8652 3.2251
H -0.3010 0.4696 2.8311
H -3.6476 0.3136 1.8803
H -3.3614 -0.3138 -2.1598
H 0.3996 -0.7982 -4.0649
H -1.9043 2.6540 -3.8258
H 1.2653 -1.4810 -0.5317
H 3.5027 0.0452 -0.2352
H 3.5488 -1.7139 0.0654
H 3.3134 -2.3456 2.5834
H 2.7370 -0.9496 3.5520

Rotational constants (GHz): 0.477, 0.258, 0.214